Heats of reaction (computed, gas phase, 298.15 K, ±3 kJ/mol)

reaction	type	reaction enthalpy (kJ/mol)
Sc1cccnc1-c1ccccc1 + ClCl -> Sc1cc(Cl)cnc1-c1ccccc1 + Cl	chlorination of the aromatic ring	-119
Sc1cccnc1-c1ccccc1 + ClCl -> Sc1c(Cl)ccnc1-c1ccccc1 + Cl	chlorination of the aromatic ring	-121
Sc1cccnc1CCl + O[N+](=O)[O-] -> O=[N+]([O-])c1ccnc(CCl)c1S + O	nitration of the aromatic ring with nitric acid	-99
Sc1cccnc1CCl + ClCl -> Sc1c(Cl)ccnc1CCl + Cl	chlorination of the aromatic ring	-117
Sc1ncccc1C1CC1 + ClCl -> Sc1nc(Cl)ccc1C1CC1 + Cl	chlorination of the aromatic ring	-128
Sc1ncccc1C1CC1 + [H][H] -> CCCc1cccnc1S	opening of the three-membered ring with hydrogen	-150
Sc1ncccc1Cl + O[N+](=O)[O-] -> O=[N+]([O-])c1ccnc(S)c1Cl + O	nitration of the aromatic ring with nitric acid	-89
Sc1ncccc1Cl + ClCl -> Sc1nc(Cl)ccc1Cl + Cl	chlorination of the aromatic ring	-125
[N-]=[N+]=Cc1ccccn1 + O -> OCc1ccccn1 + N#N	exchange of diazo nitrogen for water	-221
[N-]=[N+]=Cc1ccccn1 + O[N+](=O)[O-] -> [N-]=[N+]=Cc1ncccc1[N+](=O)[O-] + O	nitration of the aromatic ring with nitric acid	-117
[N-]=[N+]=Cc1ncccc1C(N)=O + C -> C=[N+]=[N-] + Cc1ncccc1C(N)=O	exchange of groups with methane	42
[N-]=[N+]=Cc1ncccc1C(N)=O + C -> Cc1cccnc1C=[N+]=[N-] + NC=O	exchange of groups with methane	30